Effects of one substituent, computed (gas phase, 298.15 K, from a machine-learned potential, ±2 kJ/mol)

Bond dissociation enthalpy:

{"substituent": "benzyl", "molecule": "CC(=O)OCC#CCCc1ccccc1", "product": "CC(=O)O[CH]C#CCCc1ccccc1 + [H]", "bond_dissociation_enthalpy_kj_per_mol": 373.4}
{"substituent": "vinyl", "molecule": "C=CCC#CCOC(C)=O", "product": "C=CCC#C[CH]OC(C)=O + [H]", "bond_dissociation_enthalpy_kj_per_mol": 365.4}
{"substituent": "hydroxy", "molecule": "CC(=O)OCC#CCO", "product": "CC(=O)O[CH]C#CCO + [H]", "bond_dissociation_enthalpy_kj_per_mol": 365.0}
{"substituent": "formyl", "molecule": "CC(=O)OCC#CCC=O", "product": "CC(=O)O[CH]C#CCC=O + [H]", "bond_dissociation_enthalpy_kj_per_mol": 365.9}
{"substituent": "tert-butyl", "molecule": "CC(=O)OCC#CCC(C)(C)C", "product": "CC(=O)O[CH]C#CCC(C)(C)C + [H]", "bond_dissociation_enthalpy_kj_per_mol": 366.4}
{"substituent": "methylsulfonyl", "molecule": "CC(=O)OCC#CCS(C)(=O)=O", "product": "CC(=O)O[CH]C#CCS(C)(=O)=O + [H]", "bond_dissociation_enthalpy_kj_per_mol": 373.5}
{"substituent": "ethyl", "molecule": "CCCC#CCOC(C)=O", "product": "CCCC#C[CH]OC(C)=O + [H]", "bond_dissociation_enthalpy_kj_per_mol": 364.6}
{"substituent": "cyclopropyl", "molecule": "CC(=O)OCC#CCC1CC1", "product": "CC(=O)O[CH]C#CCC1CC1 + [H]", "bond_dissociation_enthalpy_kj_per_mol": 366.3}

{"substituent": "bromo", "molecule": "CC(C)C(C)CCBr", "product": "[CH2]C(CCBr)C(C)C + [H]", "bond_dissociation_enthalpy_kj_per_mol": 422.1}
{"substituent": "acetyl", "molecule": "CC(=O)CCC(C)C(C)C", "product": "[CH2]C(CCC(C)=O)C(C)C + [H]", "bond_dissociation_enthalpy_kj_per_mol": 421.3}
{"substituent": "formyl", "molecule": "CC(C)C(C)CCC=O", "product": "[CH2]C(CCC=O)C(C)C + [H]", "bond_dissociation_enthalpy_kj_per_mol": 420.2}
{"substituent": "hydroxy", "molecule": "CC(C)C(C)CCO", "product": "[CH2]C(CCO)C(C)C + [H]", "bond_dissociation_enthalpy_kj_per_mol": 420.7}
{"substituent": "ethynyl", "molecule": "C#CCCC(C)C(C)C", "product": "C#CCCC([CH2])C(C)C + [H]", "bond_dissociation_enthalpy_kj_per_mol": 423.1}
{"substituent": "hydroxymethyl", "molecule": "CC(C)C(C)CCCO", "product": "[CH2]C(CCCO)C(C)C + [H]", "bond_dissociation_enthalpy_kj_per_mol": 420.5}
{"substituent": "nitro", "molecule": "CC(C)C(C)CC[N+](=O)[O-]", "product": "[CH2]C(CC[N+](=O)[O-])C(C)C + [H]", "bond_dissociation_enthalpy_kj_per_mol": 422.2}
{"substituent": "cyano", "molecule": "CC(C)C(C)CCC#N", "product": "[CH2]C(CCC#N)C(C)C + [H]", "bond_dissociation_enthalpy_kj_per_mol": 421.6}

Deprotonation enthalpy:

{"substituent": "cyano", "molecule": "CSCC(=O)CC(O)C#N", "product": "CSCC(=O)CC([O-])C#N", "deprotonation_enthalpy_kj_per_mol": 1444.0}
{"substituent": "nitro", "molecule": "CSCC(=O)CC(O)[N+](=O)[O-]", "product": "CSCC(=O)CC([O-])[N+](=O)[O-]", "deprotonation_enthalpy_kj_per_mol": 1411.5}
{"substituent": "silyl", "molecule": "CSCC(=O)CC(O)[SiH3]", "product": "CSCC(=O)CC([O-])[SiH3]", "deprotonation_enthalpy_kj_per_mol": 1488.4}
{"substituent": "H", "molecule": "CSCC(=O)CCO", "product": "CSCC(=O)CC[O-]", "deprotonation_enthalpy_kj_per_mol": 1513.8}
{"substituent": "ethyl", "molecule": "CCC(O)CC(=O)CSC", "product": "CCC([O-])CC(=O)CSC", "deprotonation_enthalpy_kj_per_mol": 1511.6}
{"substituent": "4-nitrophenyl", "molecule": "CSCC(=O)CC(O)c1ccc([N+](=O)[O-])cc1", "product": "CSCC(=O)CC([O-])c1ccc([N+](=O)[O-])cc1", "deprotonation_enthalpy_kj_per_mol": 1450.5}